Distorted molecules, calculated positions (Å), displacements from the relaxed shape (Å), forces (eV/Å, ±0.009) and work on the way back, half of force times distance (eV). Atoms in the order of the SMILES, hydrogens last

**S/C=C/C=C/Cl**

atom  x (Å)   y (Å)   z (Å)   dx (Å)  dy (Å)  dz (Å)  Fx (eV/Å)  Fy (eV/Å)  Fz (eV/Å)  work (eV)
S1    1.356   2.422   1.176   -0.023  -0.132  -0.021  2.462      6.688      2.558      0.497
C2    1.087   0.933   0.718   0.049   0.050   -0.112  2.194      -3.980     2.213      0.170
C3    0.056   0.683   0.010   0.009   0.276   -0.051  -3.582     -8.762     -2.920     1.151
C4    -0.059  -0.938  -0.116  0.080   0.071   0.057   -4.280     -0.488     -3.118     0.277
C5    -1.359  -1.541  -0.974  -0.231  -0.056  -0.038  6.901      2.887      4.409      0.962
Cl6   -1.439  -3.176  -1.247  -0.084  -0.008  -0.029  -0.384     -0.998     -0.279     -0.024
H7    0.421   3.209   0.551   0.045   0.129   0.065   0.304      -1.030     0.096      0.056
H8    1.766   0.028   1.340   0.031   -0.177  0.034   -2.033     2.898      -2.199     0.325
H9    -0.834  1.041   -0.527  -0.184  -0.049  -0.115  1.069      1.162      0.633      0.163
H10   0.765   -1.636  0.347   0.214   0.066   0.054   -1.944     1.330      -0.988     0.191
H11   -1.942  -0.834  -1.501  -0.089  0.023   -0.069  -0.709     0.293      -0.403     -0.049

Sum of the work: 3.719 eV. Energy above the relaxed shape: 4.353 eV

**CO/C(CB(O)O)=N/Cc1ccncc1**

atom  x (Å)   y (Å)   z (Å)   dx (Å)  dy (Å)  dz (Å)  Fx (eV/Å)  Fy (eV/Å)  Fz (eV/Å)  work (eV)
C1    -2.309  -1.382  2.483   -0.017  0.022   -0.027  -0.746     -1.911     0.909      0.027
O2    -1.522  -0.270  2.405   -0.039  -0.038  -0.044  1.464      1.852      -0.061     0.062
C3    -0.368  -0.364  1.663   -0.001  -0.031  -0.038  -1.261     4.165      3.176      0.124
C4    0.373   0.931   1.667   0.043   -0.057  0.038   -2.383     2.167      -0.772     0.128
B5    -0.207  1.874   0.381   -0.007  -0.052  -0.083  7.029      2.385      5.130      0.300
O6    -1.251  1.531   -0.178  0.051   -0.038  0.056   -5.964     0.790      -5.892     0.332
O7    0.461   3.123   0.149   0.052   0.010   -0.011  -3.368     -1.934     -1.753     0.088
N8    -0.101  -1.407  1.130   -0.044  0.032   -0.030  2.573      -4.602     -3.002     0.085
C9    1.181   -1.485  0.319   0.041   0.004   -0.012  -1.342     -0.538     0.671      0.033
C10   0.897   -0.810  -1.016  -0.022  0.028   -0.005  1.491      -0.507     -0.012     0.023
C11   -0.151  -1.221  -1.834  0.023   -0.032  -0.033  -1.129     1.189      -1.371     0.009
C12   -0.372  -0.517  -3.076  0.002   0.015   -0.072  0.504      -1.381     2.307      0.093
N13   0.449   0.456   -3.505  0.026   0.018   -0.035  -1.489     -0.045     -1.224     -0.002
C14   1.466   0.823   -2.785  -0.008  0.065   -0.070  -0.070     -3.709     4.242      0.269
C15   1.781   0.147   -1.502  0.019   -0.007  -0.007  -0.746     1.311      -1.684     0.006
H16   -3.121  -1.142  3.174   0.019   -0.005  0.044   -0.060     0.105      -0.414     0.010
H17   -1.802  -2.263  2.933   -0.065  -0.032  -0.014  0.057      0.508      -0.376     0.007
H18   -2.661  -1.678  1.507   -0.043  0.012   -0.004  -0.341     -0.138     -0.251     -0.007
H19   1.403   0.853   1.480   -0.003  0.010   -0.034  1.397      -0.403     0.129      0.006
H20   0.177   1.585   2.574   0.002   0.078   -0.004  0.235      -1.104     -0.884     0.041
H21   -1.470  2.213   -0.938  0.043   0.013   -0.011  0.351      -2.095     2.130      0.018
H22   1.215   3.245   0.647   0.035   -0.056  -0.047  2.228      0.248      1.555      0.004
H23   2.036   -1.012  0.861   0.033   0.014   0.043   -0.599     -0.359     -0.530     0.024
H24   1.374   -2.587  0.204   -0.012  -0.047  0.023   -0.011     1.185      -0.046     0.028
H25   -0.888  -1.948  -1.467  -0.016  -0.006  -0.003  0.452      0.259      -0.325     0.004
H26   -1.248  -0.827  -3.653  -0.026  -0.041  -0.025  0.502      0.449      -0.163     0.014
H27   2.128   1.514   -3.124  0.015   -0.029  -0.025  1.535      2.074      -1.131     0.004
H28   2.653   0.430   -0.904  0.024   -0.038  0.025   -0.309     0.037      -0.357     0.009

Sum of the work: 1.740 eV. Energy above the relaxed shape: 1.734 eV

**C=C(/C=C/C(C)=O)c1ccc(C#N)cc1**

atom  x (Å)   y (Å)   z (Å)   dx (Å)  dy (Å)  dz (Å)  Fx (eV/Å)  Fy (eV/Å)  Fz (eV/Å)  work (eV)
C1    1.251   -2.788  0.472   -0.086  -0.098  -0.001  6.795      8.552      0.061      0.711
C2    0.948   -1.422  0.252   0.000   0.000   0.000   -0.444     -2.848     0.312      0.000
C3    1.939   -0.352  0.277   0.000   0.000   0.000   0.076      -0.625     0.063      0.000
C4    1.685   0.965   0.222   0.000   0.000   0.000   -0.071     0.021      0.004      0.000
C5    2.797   1.951   0.288   0.000   0.000   0.000   -0.008     0.020      -0.009     0.000
C6    2.399   3.401   0.221   0.000   0.000   0.000   0.023      -0.015     0.020      0.000
O7    3.957   1.605   0.387   0.000   0.000   0.000   0.026      -0.018     0.001      0.000
C8    -0.479  -1.112  -0.006  0.000   0.000   0.000   0.007      0.224      -0.040     0.000
C9    -0.865  -0.409  -1.151  0.000   0.000   0.000   -0.039     0.017      0.005      0.000
C10   -2.203  -0.156  -1.410  0.000   0.000   0.000   0.027      0.017      -0.035     0.000
C11   -3.177  -0.599  -0.514  0.000   0.000   0.000   -0.029     -0.012     0.030      0.000
C12   -4.562  -0.330  -0.772  0.000   0.000   0.000   -0.072     0.016      -0.013     0.000
N13   -5.681  -0.110  -0.978  0.000   0.000   0.000   0.073      -0.017     0.011      0.000
C14   -2.806  -1.299  0.634   0.000   0.000   0.000   -0.006     -0.012     -0.002     0.000
C15   -1.464  -1.550  0.882   0.000   0.000   0.000   -0.042     -0.002     -0.007     0.000
H16   0.627   -3.505  0.457   0.000   0.000   0.000   -4.393     -4.925     -0.133     0.000
H17   2.374   -2.925  0.667   0.000   0.000   0.000   -1.905     -0.410     -0.256     0.000
H18   2.977   -0.652  0.375   0.000   0.000   0.000   0.029      0.000      0.007      0.000
H19   0.675   1.344   0.141   0.000   0.000   0.000   -0.012     0.004      -0.002     0.000
H20   3.281   4.031   0.283   0.000   0.000   0.000   -0.017     -0.011     0.005      0.000
H21   1.870   3.593   -0.713  0.000   0.000   0.000   -0.017     0.009      -0.023     0.000
H22   1.712   3.635   1.034   0.000   0.000   0.000   0.002      0.002      0.002      0.000
H23   -0.110  -0.075  -1.849  0.000   0.000   0.000   -0.005     0.000      -0.004     0.000
H24   -2.499  0.379   -2.301  0.000   0.000   0.000   -0.004     -0.006     -0.001     0.000
H25   -3.565  -1.636  1.325   0.000   0.000   0.000   0.005      0.008      -0.006     0.000
H26   -1.171  -2.082  1.775   0.000   0.000   0.000   0.003      0.009      0.010      0.000

Sum of the work: 0.711 eV. Energy above the relaxed shape: 0.659 eV

**COc1ccc(C[C@H](S)CO)cc1**

atom  x (Å)   y (Å)   z (Å)   dx (Å)  dy (Å)  dz (Å)  Fx (eV/Å)  Fy (eV/Å)  Fz (eV/Å)  work (eV)
C1    -3.669  -1.056  -2.478  0.000   0.000   0.000   0.001      0.013      -0.026     0.000
O2    -2.602  -1.871  -2.038  0.000   0.000   0.000   0.013      -0.003     0.012      0.000
C3    -1.761  -1.335  -1.113  0.000   0.000   0.000   -0.028     -0.024     -0.022     0.000
C4    -0.727  -2.166  -0.679  0.000   0.000   0.000   0.019      0.006      0.020      0.000
C5    0.178   -1.708  0.262   0.000   0.000   0.000   -0.004     -0.009     -0.015     0.000
C6    0.080   -0.420  0.797   0.000   0.000   0.000   0.026      0.025      -0.035     0.000
C7    1.099   0.079   1.783   0.000   0.000   0.000   0.221      0.101      0.238      0.000
C8    2.363   0.591   1.083   0.000   0.000   0.000   0.428      0.130      -0.250     0.000
S9    3.634   1.061   2.331   0.080   0.025   -0.065  -3.199     -0.979     2.693      0.228
C10   2.098   1.787   0.179   0.000   0.000   0.000   -0.065     -0.033     -0.091     0.000
O11   1.528   2.877   0.872   0.000   0.000   0.000   0.010      -0.007     0.048      0.000
C12   -0.956  0.394   0.356   0.000   0.000   0.000   -0.014     -0.036     -0.028     0.000
C13   -1.879  -0.051  -0.592  0.000   0.000   0.000   0.016      0.054      0.041      0.000
H14   -4.325  -0.783  -1.650  0.000   0.000   0.000   -0.009     0.004      0.013      0.000
H15   -3.302  -0.149  -2.961  0.000   0.000   0.000   0.000      -0.007     0.004      0.000
H16   -4.223  -1.649  -3.198  0.000   0.000   0.000   0.003      -0.006     0.002      0.000
H17   -0.656  -3.163  -1.088  0.000   0.000   0.000   -0.004     -0.003     -0.003     0.000
H18   0.972   -2.365  0.596   0.000   0.000   0.000   0.004      -0.002     -0.001     0.000
H19   0.677   0.889   2.379   0.000   0.000   0.000   -0.003     -0.023     -0.004     0.000
H20   1.380   -0.723  2.467   0.000   0.000   0.000   -0.009     0.007      0.005      0.000
H21   2.797   -0.214  0.488   0.000   0.000   0.000   -0.071     -0.011     -0.057     0.000
H22   4.572   1.345   1.585   0.000   0.000   0.000   2.673      0.783      -2.508     0.000
H23   3.030   2.079   -0.316  0.000   0.000   0.000   -0.015     -0.003     -0.004     0.000
H24   1.381   1.505   -0.591  0.000   0.000   0.000   -0.005     0.014      -0.008     0.000
H25   2.104   3.059   1.623   0.000   0.000   0.000   -0.005     0.008      -0.030     0.000
H26   -1.046  1.398   0.751   0.000   0.000   0.000   0.006      0.012      -0.002     0.000
H27   -2.671  0.611   -0.909  0.000   0.000   0.000   0.010      -0.012     0.007      0.000

Sum of the work: 0.228 eV. Energy above the relaxed shape: 0.212 eV